Molecules relaxed and distorted, calculated positions (Å). Atoms in the order of the SMILES, hydrogens last

# CC(=O)C[C@@H]1N[C@@H]1CO

Relaxed:
C1: at (-3.02, 0.76, 0.12)
C2: at (-1.62, 1.18, -0.27)
O3: at (-1.41, 2.03, -1.11)
C4: at (-0.49, 0.48, 0.46)
C5: at (0.83, 0.72, -0.19)
N6: at (1.18, -0.14, -1.33)
C7: at (1.98, -0.21, -0.09)
C8: at (1.92, -1.55, 0.62)
O9: at (0.83, -2.33, 0.19)
H10: at (-3.74, 1.43, -0.32)
H11: at (-3.13, 0.73, 1.20)
H12: at (-3.19, -0.25, -0.25)
H13: at (-0.70, -0.59, 0.53)
H14: at (-0.49, 0.86, 1.49)
H15: at (1.08, 1.77, -0.31)
H16: at (1.66, 0.38, -2.05)
H17: at (2.96, 0.25, -0.11)
H18: at (2.86, -2.08, 0.44)
H19: at (1.83, -1.40, 1.70)
H20: at (0.66, -2.04, -0.72)

0.55 eV higher:
C1: at (-3.02, 0.76, 0.12)
C2: at (-1.64, 1.09, -0.18)
O3: at (-1.41, 2.03, -1.11)
C4: at (-0.49, 0.48, 0.46)
C5: at (0.83, 0.72, -0.19)
N6: at (1.18, -0.14, -1.33)
C7: at (1.98, -0.21, -0.09)
C8: at (1.92, -1.55, 0.62)
O9: at (0.83, -2.33, 0.19)
H10: at (-3.74, 1.43, -0.32)
H11: at (-3.13, 0.73, 1.20)
H12: at (-3.19, -0.25, -0.25)
H13: at (-0.70, -0.59, 0.53)
H14: at (-0.49, 0.86, 1.49)
H15: at (1.08, 1.77, -0.31)
H16: at (1.66, 0.38, -2.05)
H17: at (2.96, 0.25, -0.11)
H18: at (2.86, -2.08, 0.44)
H19: at (1.83, -1.40, 1.70)
H20: at (0.66, -2.04, -0.72)

# COP(=O)(OC)[C@@H]1CCC[C@H](SC)C1

0.60 eV higher:
C1: at (-1.73, 0.50, 3.46)
O2: at (-1.22, 0.50, 2.08)
P3: at (0.32, 0.02, 1.94)
O4: at (1.30, 0.55, 2.89)
O5: at (0.16, -1.55, 2.02)
C6: at (1.29, -2.36, 2.40)
C7: at (0.63, 0.38, 0.25)
C8: at (0.79, 1.92, -0.01)
C9: at (1.17, 2.21, -1.43)
C10: at (0.09, 1.64, -2.42)
C11: at (-0.08, 0.15, -2.16)
S12: at (-1.34, -0.37, -3.34)
C13: at (-1.21, -2.18, -3.11)
C14: at (-0.40, -0.18, -0.74)
H15: at (-1.13, 1.02, 4.13)
H16: at (-2.72, 0.99, 3.34)
H17: at (-1.90, -0.52, 3.75)
H18: at (1.99, -2.43, 1.59)
H19: at (1.76, -1.89, 3.29)
H20: at (0.90, -3.37, 2.64)
H21: at (1.59, -0.09, -0.01)
H22: at (1.60, 2.34, 0.69)
H23: at (-0.11, 2.40, 0.31)
H24: at (2.13, 1.78, -1.65)
H25: at (1.26, 3.34, -1.58)
H26: at (0.37, 1.86, -3.38)
H27: at (-0.84, 2.11, -2.18)
H28: at (0.85, -0.33, -2.41)
H29: at (-1.85, -2.64, -3.85)
H30: at (-1.54, -2.50, -2.09)
H31: at (-0.15, -2.51, -3.29)
H32: at (-0.55, -1.24, -0.56)
H33: at (-1.40, 0.29, -0.49)

Relaxed:
C1: at (-1.76, 0.49, 3.43)
O2: at (-1.18, 0.51, 2.12)
P3: at (0.31, 0.03, 1.95)
O4: at (1.28, 0.57, 2.90)
O5: at (0.16, -1.55, 2.04)
C6: at (1.30, -2.33, 2.41)
C7: at (0.63, 0.41, 0.22)
C8: at (0.81, 1.92, 0.02)
C9: at (1.16, 2.22, -1.43)
C10: at (0.10, 1.66, -2.38)
C11: at (-0.08, 0.16, -2.17)
S12: at (-1.34, -0.41, -3.34)
C13: at (-1.21, -2.19, -3.12)
C14: at (-0.44, -0.15, -0.72)
H15: at (-1.12, 1.02, 4.13)
H16: at (-2.72, 0.98, 3.35)
H17: at (-1.90, -0.54, 3.75)
H18: at (2.02, -2.37, 1.59)
H19: at (1.77, -1.90, 3.29)
H20: at (0.93, -3.33, 2.62)
H21: at (1.59, -0.08, 0.01)
H22: at (1.59, 2.29, 0.69)
H23: at (-0.12, 2.43, 0.29)
H24: at (2.13, 1.79, -1.67)
H25: at (1.25, 3.30, -1.58)
H26: at (0.38, 1.86, -3.42)
H27: at (-0.85, 2.16, -2.20)
H28: at (0.86, -0.35, -2.43)
H29: at (-1.85, -2.65, -3.87)
H30: at (-1.56, -2.50, -2.13)
H31: at (-0.19, -2.52, -3.27)
H32: at (-0.54, -1.22, -0.57)
H33: at (-1.40, 0.31, -0.50)

# CC(=O)C/C=C/C=C\C1CCC1

Relaxed:
C1: at (-3.79, 1.66, -0.79)
C2: at (-2.91, 2.70, -1.42)
O3: at (-3.25, 3.34, -2.39)
C4: at (-1.54, 2.90, -0.79)
C5: at (-0.58, 1.90, -1.37)
C6: at (0.01, 0.93, -0.68)
C7: at (0.91, -0.04, -1.29)
C8: at (1.55, -1.04, -0.66)
C9: at (1.50, -1.39, 0.78)
C10: at (1.19, -2.86, 1.17)
C11: at (2.22, -2.74, 2.30)
C12: at (2.84, -1.55, 1.54)
H13: at (-3.22, 0.74, -0.61)
H14: at (-4.64, 1.46, -1.42)
H15: at (-4.13, 2.02, 0.18)
H16: at (-1.22, 3.92, -1.02)
H17: at (-1.59, 2.77, 0.29)
H18: at (-0.40, 1.99, -2.44)
H19: at (-0.18, 0.85, 0.39)
H20: at (1.07, 0.08, -2.36)
H21: at (2.19, -1.68, -1.26)
H22: at (0.84, -0.72, 1.34)
H23: at (0.16, -3.11, 1.42)
H24: at (1.54, -3.54, 0.39)
H25: at (1.76, -2.41, 3.23)
H26: at (2.86, -3.60, 2.51)
H27: at (3.21, -0.69, 2.10)
H28: at (3.62, -1.88, 0.85)

0.52 eV higher:
C1: at (-3.76, 1.65, -0.80)
C2: at (-2.88, 2.71, -1.42)
O3: at (-3.23, 3.39, -2.40)
C4: at (-1.54, 2.88, -0.83)
C5: at (-0.60, 1.90, -1.38)
C6: at (0.03, 0.90, -0.67)
C7: at (0.95, -0.03, -1.29)
C8: at (1.53, -1.03, -0.66)
C9: at (1.52, -1.39, 0.76)
C10: at (1.21, -2.89, 1.19)
C11: at (2.20, -2.75, 2.30)
C12: at (2.82, -1.51, 1.53)
H13: at (-3.22, 0.71, -0.58)
H14: at (-4.65, 1.43, -1.41)
H15: at (-4.11, 2.02, 0.21)
H16: at (-1.20, 3.93, -1.00)
H17: at (-1.58, 2.79, 0.31)
H18: at (-0.40, 1.98, -2.43)
H19: at (-0.19, 0.83, 0.38)
H20: at (1.08, 0.09, -2.35)
H21: at (2.22, -1.70, -1.27)
H22: at (0.86, -0.73, 1.35)
H23: at (0.16, -3.11, 1.40)
H24: at (1.55, -3.53, 0.39)
H25: at (1.76, -2.39, 3.23)
H26: at (2.82, -3.59, 2.50)
H27: at (3.18, -0.70, 2.10)
H28: at (3.65, -1.89, 0.82)

# CC#C[C@@H](O)/C=C\[S@@](C)=O

Relaxed:
C1: at (1.28, 1.26, -3.60)
C2: at (0.93, 1.25, -2.18)
C3: at (0.61, 1.23, -1.02)
C4: at (0.21, 1.17, 0.40)
O5: at (-1.18, 1.09, 0.58)
C6: at (1.01, 0.08, 1.08)
C7: at (0.65, -1.17, 1.38)
S8: at (-0.84, -2.06, 0.94)
C9: at (-1.79, -1.60, 2.39)
O10: at (-1.50, -1.42, -0.23)
H11: at (0.81, 2.10, -4.11)
H12: at (0.96, 0.34, -4.08)
H13: at (2.36, 1.35, -3.72)
H14: at (0.51, 2.11, 0.87)
H15: at (-1.48, 0.29, 0.10)
H16: at (2.02, 0.37, 1.35)
H17: at (1.36, -1.83, 1.87)
H18: at (-2.75, -2.11, 2.31)
H19: at (-1.26, -1.94, 3.28)
H20: at (-1.91, -0.52, 2.39)

0.31 eV higher:
C1: at (1.30, 1.25, -3.60)
C2: at (0.95, 1.27, -2.17)
C3: at (0.59, 1.24, -1.02)
C4: at (0.19, 1.16, 0.37)
O5: at (-1.16, 1.08, 0.57)
C6: at (0.99, 0.10, 1.03)
C7: at (0.68, -1.17, 1.38)
S8: at (-0.83, -2.07, 0.97)
C9: at (-1.80, -1.59, 2.42)
O10: at (-1.52, -1.42, -0.27)
H11: at (0.83, 2.12, -4.11)
H12: at (0.97, 0.36, -4.06)
H13: at (2.35, 1.35, -3.71)
H14: at (0.51, 2.10, 0.89)
H15: at (-1.47, 0.27, 0.12)
H16: at (2.01, 0.40, 1.35)
H17: at (1.37, -1.83, 1.88)
H18: at (-2.79, -2.13, 2.34)
H19: at (-1.29, -1.97, 3.29)
H20: at (-1.93, -0.55, 2.37)